**Computed isomers of C11H10S (isolated molecules, 298.15 K, machine-learned potential, ±0.2 kcal/mol)**

| isomer | relative enthalpy (kcal/mol) |
| --- | --- |
| C#C/C(=C/c1cccs1)C1CC1 | 0.0 |
| C#C/C(=C\c1cccs1)C1CC1 | 0.1 |